Electron affinities of radicals, calculated (gas phase, 298.15 K, ±0.5 kcal/mol)

| radical | anion | electron affinity (kcal/mol) |
| --- | --- | --- |
| [NH]c1ccccc1Cl | [NH-]c1ccccc1Cl | 44.8 |